Heats of reaction (calculated, gas phase, 298.15 K, ±0.03 eV):

| reaction | heat of reaction (eV) |
| --- | --- |
| CP(C)CN(c1cccnc1)C(C)(Br)C1CCC([N+](=O)[O-])C1 + nitric acid, O[N+](=O)[O-] -> CP(C)CN(c1cnccc1[N+](=O)[O-])C(C)(Br)C1CCC([N+](=O)[O-])C1 + water, O | -0.959 |
| CP(C)COC#CC(=NO)c1nnn[nH]1 + hydrogen, [H][H] -> CP(C)COC#CC(NO)c1nnn[nH]1 | -0.490 |
| CP(C)COC(=O)c1ccccc1 + chlorine, ClCl -> CP(CCl)COC(=O)c1ccccc1 + hydrogen chloride, Cl | -1.104 |